**Computed conformers of C#C[C@@]12CCC[C@H]1CO[C@H](CN)S2 (gas phase, atoms numbered as in the SMILES, hydrogens last, ±0.004 eV)**

| conformer | shape | energy above the lowest (eV) |
| --- | --- | --- |
| 1 | O9-C10-C11-N12 61°; C10-C11-N12-H27 64°; C2 on C3 axial; C4 on C3 equatorial; C6 on C7 equatorial; C11 on C10 equatorial | 0.000 |
| 2 | O9-C10-C11-N12 -57°; C10-C11-N12-H27 54°; C2 on C3 axial; C4 on C3 equatorial; C6 on C7 equatorial; C11 on C10 equatorial | 0.003 |
| 3 | O9-C10-C11-N12 64°; C10-C11-N12-H27 179°; C2 on C3 axial; C4 on C3 equatorial; C6 on C7 equatorial; C11 on C10 equatorial | 0.013 |
| 4 | O9-C10-C11-N12 174°; C10-C11-N12-H27 -57°; C2 on C3 axial; C4 on C3 equatorial; C6 on C7 equatorial; C11 on C10 equatorial | 0.038 |
| 5 | O9-C10-C11-N12 -66°; C10-C11-N12-H27 177°; C2 on C3 axial; C4 on C3 equatorial; C6 on C7 equatorial; C11 on C10 equatorial | 0.063 |